Conformers of c1cc(CSc2ccc3cnnnc3c2)cnn1, calculated (isolated molecules, atoms numbered as in the SMILES, hydrogens last, ±0.004 eV)

conformer,shape,ΔE (eV)
1,C2-C3-C4-S5 103°; C3-C4-S5-C6 -55°; C4-S5-C6-C7 110°,0.000
2,C2-C3-C4-S5 89°; C3-C4-S5-C6 177°; C4-S5-C6-C7 -178°,0.003
3,C2-C3-C4-S5 78°; C3-C4-S5-C6 61°; C4-S5-C6-C7 -95°,0.010
4,C2-C3-C4-S5 72°; C3-C4-S5-C6 58°; C4-S5-C6-C7 66°,0.024
5,C2-C3-C4-S5 -97°; C3-C4-S5-C6 63°; C4-S5-C6-C7 75°,0.032